**Electron affinities of radicals (calculated, gas phase, 298.15 K, ±2 kJ/mol)**

radical,anion,electron affinity (kJ/mol)
CC([NH])(C#N)c1ccccc1,CC([NH-])(C#N)c1ccccc1,184
[CH2]C(=O)Nc1cnccc1OC(C)=O,[CH2-]C(=O)Nc1cnccc1OC(C)=O,214
CC(=O)[N]c1cnccc1OC(C)=O,CC(=O)[N-]c1cnccc1OC(C)=O,303
[CH2]C(=O)Oc1ccncc1NC(C)=O,[CH2-]C(=O)Oc1ccncc1NC(C)=O,280